**Bond lengths and angles, calculated (isolated molecules, atoms numbered as in the SMILES, hydrogens last)**

**Fc1ccc([C@@H]2C=C[C@@H](c3cccs3)C=C2)cc1**

bond	length (Å)
F1-C2	1.344
C2:C3	1.385
C3:C4	1.388
C4:C5	1.396
C5-C6	1.519
C6-C7	1.502
C7=C8	1.333
C8-C9	1.503
C9-C10	1.507
C10:C11	1.367
C11:C12	1.423
C12:C13	1.365
C13:S14	1.713
C9-C15	1.503
C15=C16	1.332
C5:C17	1.391
C17:C18	1.393
C18:C2	1.381
C16-C6	1.502
S14:C10	1.722
C3-H19	1.080
C4-H20	1.082
C6-H21	1.096
C7-H22	1.083
C8-H23	1.083
C9-H24	1.096
C11-H25	1.080
C12-H26	1.079
C13-H27	1.077
C15-H28	1.083
C16-H29	1.083
C17-H30	1.082
C18-H31	1.080

angle	value (degrees)
F1-C2-C3	118.8
F1-C2-C18	118.9
C3-C2-C18	122.3
C2-C3-C4	118.5
C3-C4-C5	121.0
C4-C5-C6	120.0
C4-C5-C17	118.8
C6-C5-C17	121.2
C5-C6-C7	110.7
C5-C6-C16	110.8
C7-C6-C16	111.9
C6-C7-C8	124.1
C7-C8-C9	123.9
C8-C9-C10	111.1

**Oc1csc(C2CC2)n1**

bond	length (Å)
O1-C2	1.349
C2:C3	1.362
C3:S4	1.716
S4:C5	1.719
C5-C6	1.470
C6-C7	1.508
C7-C8	1.494
C5:N9	1.308
N9:C2	1.364
C8-C6	1.511
O1-H10	0.962
C3-H11	1.074
C6-H12	1.080
C7-H13	1.079
C7-H14	1.079
C8-H15	1.079
C8-H16	1.079

angle	value (degrees)
O1-C2-C3	124.3
O1-C2-N9	118.9
C3-C2-N9	116.8
C2-C3-S4	108.4
C3-S4-C5	90.2
S4-C5-C6	121.5
S4-C5-N9	114.3
C6-C5-N9	124.1
C5-C6-C7	118.4
C5-C6-C8	118.2
C7-C6-C8	59.3
C6-C7-C8	60.4
C7-C8-C6	60.2
C5-N9-C2	110.3

**CC(=O)/C=C/C=N\CN**

bond	length (Å)
C1-C2	1.507
C2=O3	1.216
C2-C4	1.482
C4=C5	1.342
C5-C6	1.464
C6=N7	1.276
N7-C8	1.465
C8-N9	1.441
C1-H10	1.090
C1-H11	1.090
C1-H12	1.085
C4-H13	1.084
C5-H14	1.082
C6-H15	1.088
C8-H16	1.092
C8-H17	1.092
N9-H18	1.012
N9-H19	1.011

angle	value (degrees)
C1-C2-O3	121.6
C1-C2-C4	119.1
O3-C2-C4	119.3
C2-C4-C5	124.7
C4-C5-C6	121.1
C5-C6-N7	127.5
C6-N7-C8	119.1
N7-C8-N9	113.3